Bond strengths (calculated, isolated molecules, 298.15 K, ±0.5 kcal/mol):

C#CN1CCC(NCc2cc(S)cnc2C)C1:

bond: radicals formed | bond dissociation enthalpy (kcal/mol)
C-N: [C]#C + Cc1ncc(S)cc1CNC1CC[N]C1 | 113.6
C-N: C#CN1C[CH]CC1 + Cc1ncc(S)cc1C[NH] | 84.6
C-N: C#CN1CCC([NH])C1 + [CH2]c1cc(S)cnc1C | 72.5
C-C: C#CN1CCC(N[CH2])C1 + Cc1[c]cc(S)cn1 | 96.3
C-S: C#CN1CCC(NCc2c[c]cnc2C)C1 + [SH] (sulfanyl radical) | 90.0
C-C: C#CN1CCC(NCc2[c]ncc(S)c2)C1 + [CH3] (methyl radical) | 99.2
C-H: [C]#CN1CCC(NCc2cc(S)cnc2C)C1 + [H] (hydrogen atom) | 109.8
C-H: C#CN1[CH]CC(NCc2cc(S)cnc2C)C1 + [H] (hydrogen atom) | 92.1
C-H: C#CN1C[CH]C(NCc2cc(S)cnc2C)C1 + [H] (hydrogen atom) | 99.6
C-H: C#CN1CC[C](NCc2cc(S)cnc2C)C1 + [H] (hydrogen atom) | 93.9
N-H: C#CN1CCC([N]Cc2cc(S)cnc2C)C1 + [H] (hydrogen atom) | 95.5
C-H: C#CN1CCC(N[CH]c2cc(S)cnc2C)C1 + [H] (hydrogen atom) | 80.4
C-H: C#CN1CCC(NCc2[c]c(S)cnc2C)C1 + [H] (hydrogen atom) | 113.6
S-H: C#CN1CCC(NCc2cc([S])cnc2C)C1 + [H] (hydrogen atom) | 81.4
C-H: C#CN1CCC(NCc2cc(S)[c]nc2C)C1 + [H] (hydrogen atom) | 108.0
C-H: C#CN1CCC(NCc2cc(S)cnc2[CH2])C1 + [H] (hydrogen atom) | 89.7
C-H: C#CN1[CH]C(NCc2cc(S)cnc2C)CC1 + [H] (hydrogen atom) | 91.0

C=CCCC(=S)OC:

C-C: [CH]=C (vinyl radical) + [CH2]CC(=S)OC | 101.3
C-C: [CH2]C=C (allyl radical) + [CH2]C(=S)OC | 64.7
C-C: [CH2]CC=C + CO[C]=S | 90.3
C-O: C=CCC[C]=S + C[O] (methoxy radical) | 96.3
C-O: C=CCCC([O])=S + [CH3] (methyl radical) | 63.1
C-H: [CH]=CCCC(=S)OC + [H] (hydrogen atom) | 111.5
C-H: C=[C]CCC(=S)OC + [H] (hydrogen atom) | 108.2
C-H: C=C[CH]CC(=S)OC + [H] (hydrogen atom) | 85.8
C-H: C=CC[CH]C(=S)OC + [H] (hydrogen atom) | 88.5
C-H: [CH2]OC(=S)CCC=C + [H] (hydrogen atom) | 99.5

C=C(C)CO[SiH3]:

C-C: C=[C]CO[SiH3] + [CH3] (methyl radical) | 101.6
C-C: C=[C]C + [CH2]O[SiH3] | 96.1
C-O: [CH2]C(=C)C + [O][SiH3] | 82.9
O-Si: C=C(C)C[O] + [SiH3] | 112.3
C-H: [CH]=C(C)CO[SiH3] + [H] (hydrogen atom) | 112.1
C-H: [CH2]C(=C)CO[SiH3] + [H] (hydrogen atom) | 89.4
C-H: C=C(C)[CH]O[SiH3] + [H] (hydrogen atom) | 82.9
Si-H: C=C(C)CO[SiH2] + [H] (hydrogen atom) | 92.7

COCC(=O)NCC(=O)OC:

C-O: [CH3] (methyl radical) + COC(=O)CNC(=O)C[O] | 83.8
C-O: C[O] (methoxy radical) + [CH2]C(=O)NCC(=O)OC | 83.5
C-C: [CH2]OC + COC(=O)CN[C]=O | 85.6
C-N: COC[C]=O + COC(=O)C[NH] | 99.0
C-N: COCC([NH])=O + [CH2]C(=O)OC | 95.3
C-C: [CH2]NC(=O)COC + CO[C]=O | 86.6
C-O: COCC(=O)NC[C]=O + C[O] (methoxy radical) | 101.3
C-O: COCC(=O)NCC([O])=O + [CH3] (methyl radical) | 89.3
C-H: [CH2]OCC(=O)NCC(=O)OC + [H] (hydrogen atom) | 97.0
C-H: CO[CH]C(=O)NCC(=O)OC + [H] (hydrogen atom) | 89.1
N-H: COCC(=O)[N]CC(=O)OC + [H] (hydrogen atom) | 111.5
C-H: COCC(=O)N[CH]C(=O)OC + [H] (hydrogen atom) | 84.2
C-H: [CH2]OC(=O)CNC(=O)COC + [H] (hydrogen atom) | 100.4